Calculated reaction enthalpies from bond strengths (gas phase, 298.15 K, bond dissociation enthalpies in kJ/mol, ±2 kJ/mol)

NCCOc1cccc(S)c1 + C (methane) -> COCCN + Sc1ccccc1 (thiophenol)
Broken: O-C in NCCOc1cccc(S)c1 427, C-H in C (methane) 438
Formed: O-C in COCCN 351, C-H in Sc1ccccc1 (thiophenol) 471
ΔH = 865 - 822 = 43 kJ/mol

NCOc1cccc(-c2ccccc2)c1 + N (ammonia) -> NCN + Oc1cccc(-c2ccccc2)c1
Broken: C-O in NCOc1cccc(-c2ccccc2)c1 273, N-H in N (ammonia) 449
Formed: C-N in NCN 342, O-H in Oc1cccc(-c2ccccc2)c1 367
ΔH = 722 - 709 = 13 kJ/mol